# Electron affinities of radicals, computed (gas phase, 298.15 K, from a machine-learned potential, ±0.4 kcal/mol)

radical: anion, electron affinity (kcal/mol)
CN(C)CC=N[O]: CN(C)CC=N[O-], 36.3